Relaxed molecules, calculated positions (Å). Atoms in the order of the SMILES, hydrogens last

26
C7H15N2OP
C 3.085 -0.755 0.221
N 2.103 0.304 0.369
C 0.990 0.190 -0.244
C -0.061 1.233 -0.066
P -1.409 0.604 1.050
C -0.669 1.085 2.661
C -2.593 1.988 0.827
N 0.680 -0.936 -1.025
C -0.418 -1.177 -1.832
C -0.414 -2.563 -2.431
O -1.290 -0.369 -2.062
H 2.725 -1.708 0.624
H 3.979 -0.486 0.774
H 3.372 -0.909 -0.825
H -0.525 1.488 -1.015
H 0.418 2.107 0.374
H -1.364 0.848 3.466
H 0.245 0.513 2.818
H -0.426 2.148 2.698
H -3.390 1.901 1.564
H -2.108 2.960 0.941
H -3.036 1.922 -0.166
H 1.341 -1.691 -0.969
H 0.366 -2.635 -3.190
H -1.377 -2.743 -2.893
H -0.223 -3.319 -1.671

SMILES: C/N=C(/CP(C)C)NC(C)=O

---

25
C7H15NO2
C -1.652 1.404 -0.869
C -0.763 0.159 -0.814
C 0.087 0.109 -2.081
C -1.644 -1.087 -0.735
C 0.161 0.292 0.410
C 1.060 -0.913 0.697
C 1.992 -0.707 1.885
O 2.766 0.476 1.781
N -0.669 0.484 1.627
O -0.196 1.287 2.402
H -2.282 1.376 -1.758
H -2.304 1.465 0.004
H -1.049 2.312 -0.909
H -0.562 0.132 -2.957
H 0.761 0.965 -2.137
H 0.684 -0.800 -2.136
H -2.334 -1.098 -1.580
H -1.052 -2.000 -0.781
H -2.230 -1.099 0.183
H 0.784 1.183 0.294
H 1.659 -1.097 -0.196
H 0.453 -1.801 0.880
H 1.428 -0.713 2.820
H 2.698 -1.535 1.927
H 2.202 1.209 2.039

SMILES: CC(C)(C)[C@H](CCO)N=O

---

25
C9H13NO2
C -2.225 2.626 -0.679
C -1.144 2.052 0.199
O -0.421 2.755 0.886
N -1.008 0.699 0.164
C 0.022 0.009 0.924
C -0.512 -1.321 1.378
C -0.099 -2.488 0.879
C 0.936 -2.609 -0.200
C 1.178 -1.280 -0.904
C 1.328 -0.171 0.124
C 1.757 1.142 -0.482
O 1.828 1.330 -1.673
H -2.924 1.874 -1.040
H -2.760 3.386 -0.118
H -1.750 3.108 -1.533
H -1.607 0.160 -0.436
H 0.222 0.645 1.786
H -1.278 -1.295 2.143
H -0.523 -3.404 1.272
H 0.627 -3.371 -0.917
H 1.869 -2.973 0.241
H 0.338 -1.044 -1.560
H 2.059 -1.326 -1.541
H 2.097 -0.448 0.856
H 1.992 1.946 0.232

SMILES: CC(=O)N[C@H]1C=CCC[C@H]1C=O

---

26
C11H13NO
C 2.376 -3.367 1.652
C 1.671 -2.270 0.904
C 0.312 -2.025 1.111
C -0.356 -1.026 0.418
C 0.331 -0.242 -0.509
N -0.372 0.727 -1.262
C 0.149 2.085 -1.304
C -1.077 1.767 -0.526
C -2.428 2.121 -1.016
C -3.313 2.968 -0.222
O -3.516 1.554 -0.282
C 1.686 -0.473 -0.726
C 2.342 -1.478 -0.024
H 2.174 -3.306 2.721
H 3.453 -3.309 1.507
H 2.046 -4.349 1.310
H -0.234 -2.624 1.830
H -1.410 -0.849 0.582
H 1.048 2.293 -0.737
H 0.069 2.583 -2.260
H -0.975 1.744 0.554
H -2.553 2.092 -2.093
H -2.969 3.338 0.737
H -4.072 3.561 -0.715
H 2.222 0.130 -1.448
H 3.397 -1.646 -0.200

SMILES: Cc1ccc(N2C[C@H]2[C@@H]2CO2)cc1